## Computed conformers (isolated molecules, atoms numbered as in the SMILES, hydrogens last, machine-learned potential, ±0.1 kcal/mol)

### CC(C)(C)[C@@H]1C[C@H]1/C=C/C=O

conformer	shape	relative energy (kcal/mol)
1	C1-C2-C5-C6 -91°; C6-C7-C8-C9 27°; C8-C9-C10-O11 -180°	0.00
2	C1-C2-C5-C6 157°; C6-C7-C8-C9 26°; C8-C9-C10-O11 -180°	0.00
3	C1-C2-C5-C6 154°; C6-C7-C8-C9 -147°; C8-C9-C10-O11 1°	0.68
4	C1-C2-C5-C6 -81°; C6-C7-C8-C9 -146°; C8-C9-C10-O11 0°	0.73

### CC(C)(C)[C@@H]1C[C@@H]1/C=C/CCl

conformer	shape	relative energy (kcal/mol)
1	C1-C2-C5-C6 22°; C6-C7-C8-C9 156°; C8-C9-C10-Cl11 116°	0.00
2	C1-C2-C5-C6 19°; C6-C7-C8-C9 154°; C8-C9-C10-Cl11 116°	0.02
3	C1-C2-C5-C6 25°; C6-C7-C8-C9 26°; C8-C9-C10-Cl11 113°	0.19
4	C1-C2-C5-C6 26°; C6-C7-C8-C9 157°; C8-C9-C10-Cl11 -2°	0.61
5	C1-C2-C5-C6 -95°; C6-C7-C8-C9 28°; C8-C9-C10-Cl11 -119°	0.77

### CC(C)(C)[C@@H]1C[C@@H]1/C=C\CCl

conformer	shape	relative energy (kcal/mol)
1	C1-C2-C5-C6 152°; C6-C7-C8-C9 178°; C8-C9-C10-Cl11 119°	0.00
2	C1-C2-C5-C6 149°; C6-C7-C8-C9 179°; C8-C9-C10-Cl11 -104°	0.03
3	C1-C2-C5-C6 -93°; C6-C7-C8-C9 45°; C8-C9-C10-Cl11 -107°	0.52
4	C1-C2-C5-C6 -91°; C6-C7-C8-C9 56°; C8-C9-C10-Cl11 118°	1.66
5	C1-C2-C5-C6 -92°; C6-C7-C8-C9 61°; C8-C9-C10-Cl11 109°	1.72

### CC(C)(C)[C@@H]1C[C@H]1/C=C/CCl

conformer	shape	relative energy (kcal/mol)
1	C1-C2-C5-C6 -85°; C6-C7-C8-C9 -146°; C8-C9-C10-Cl11 117°	0.00
2	C1-C2-C5-C6 -77°; C6-C7-C8-C9 94°; C8-C9-C10-Cl11 117°	1.30
3	C1-C2-C5-C6 42°; C6-C7-C8-C9 92°; C8-C9-C10-Cl11 -118°	1.44
4	C1-C2-C5-C6 -83°; C6-C7-C8-C9 32°; C8-C9-C10-Cl11 118°	1.57
5	C1-C2-C5-C6 42°; C6-C7-C8-C9 95°; C8-C9-C10-Cl11 -1°	2.39

### CC(C)(C)[C@@H]1C[C@@H]1/C=C/c1ccc(Cl)cc1

conformer	shape	relative energy (kcal/mol)
1	C1-C2-C5-C6 -90°; C6-C7-C8-C9 160°; C8-C9-C10-C11 2°	0.00
2	C1-C2-C5-C6 27°; C6-C7-C8-C9 161°; C8-C9-C10-C11 7°	0.02
3	C1-C2-C5-C6 -92°; C6-C7-C8-C9 159°; C8-C9-C10-C11 172°	0.02
4	C1-C2-C5-C6 23°; C6-C7-C8-C9 27°; C8-C9-C10-C11 17°	0.66
5	C1-C2-C5-C6 -94°; C6-C7-C8-C9 28°; C8-C9-C10-C11 -180°	0.72

### CC(C)(C)[C@@H]1C[C@@H]1/C=C\c1ccc(Cl)cc1

conformer	shape	relative energy (kcal/mol)
1	C1-C2-C5-C6 26°; C6-C7-C8-C9 174°; C8-C9-C10-C11 26°	0.00
2	C1-C2-C5-C6 -90°; C6-C7-C8-C9 173°; C8-C9-C10-C11 28°	0.01
3	C1-C2-C5-C6 27°; C6-C7-C8-C9 170°; C8-C9-C10-C11 -151°	0.02
4	C1-C2-C5-C6 26°; C6-C7-C8-C9 42°; C8-C9-C10-C11 -144°	1.99
5	C1-C2-C5-C6 -93°; C6-C7-C8-C9 180°; C8-C9-C10-C11 128°	2.32